**Heats of reaction, calculated (gas phase, 298.15 K, ±0.5 to 1.2 kcal/mol)**

{"reaction": "CCc1cc(C(C)C)[nH]n1 + ClCl (chlorine) -> CCc1cc(C(C)(C)Cl)[nH]n1 + Cl (hydrogen chloride)", "type": "chlorination of a saturated carbon", "heat_of_reaction_kcal_per_mol": -32.3, "gibbs_energy_of_reaction_kcal_per_mol": -31.2}
{"reaction": "CCc1cc(C(C)C)[nH]n1 + C (methane) -> CCC (propane) + CCc1cc(C)[nH]n1", "type": "exchange of groups with methane", "heat_of_reaction_kcal_per_mol": 3.5, "gibbs_energy_of_reaction_kcal_per_mol": 1.1}
{"reaction": "CC(C)CC(=O)Nc1cccc(Cl)c1 + O[N+](=O)[O-] (nitric acid) -> CC(C)CC(=O)Nc1cc(Cl)ccc1[N+](=O)[O-] + O (water)", "type": "nitration of the aromatic ring with nitric acid", "heat_of_reaction_kcal_per_mol": -29.9, "gibbs_energy_of_reaction_kcal_per_mol": -28.0}
{"reaction": "CC(C)CC(=O)Nc1cccc(Cl)c1 + ClCl (chlorine) -> CC(C)CC(=O)Nc1cccc(Cl)c1Cl + Cl (hydrogen chloride)", "type": "chlorination of the aromatic ring", "heat_of_reaction_kcal_per_mol": -28.1, "gibbs_energy_of_reaction_kcal_per_mol": -27.3}
{"reaction": "SC1C=CCCC1 + Cl (hydrogen chloride) -> SC1CCCC(Cl)C1", "type": "addition of hydrogen chloride to the C=C bond", "heat_of_reaction_kcal_per_mol": -16.3, "gibbs_energy_of_reaction_kcal_per_mol": -5.2}
{"reaction": "SC1C=CCCC1 + ClCl (chlorine) -> SC1C=CCCC1Cl + Cl (hydrogen chloride)", "type": "chlorination of a saturated carbon", "heat_of_reaction_kcal_per_mol": -31.5, "gibbs_energy_of_reaction_kcal_per_mol": -30.8}
{"reaction": "CSCNC(=O)OCCc1ccccc1 + OO (hydrogen peroxide) -> CS(=O)CNC(=O)OCCc1ccccc1 + O (water)", "type": "oxidation of the sulfur atom with hydrogen peroxide", "heat_of_reaction_kcal_per_mol": -51.7, "gibbs_energy_of_reaction_kcal_per_mol": -50.6}
{"reaction": "CSCNC(=O)OCCc1ccccc1 + C (methane) -> CCOC(=O)NCSC + Cc1ccccc1 (toluene)", "type": "exchange of groups with methane", "heat_of_reaction_kcal_per_mol": 3.7, "gibbs_energy_of_reaction_kcal_per_mol": -0.4}
{"reaction": "Cc1cc2cccc(S)c2[nH]1 + O[N+](=O)[O-] (nitric acid) -> Cc1cc2ccc([N+](=O)[O-])c(S)c2[nH]1 + O (water)", "type": "nitration of the aromatic ring with nitric acid", "heat_of_reaction_kcal_per_mol": -28.9, "gibbs_energy_of_reaction_kcal_per_mol": -27.2}
{"reaction": "Cc1cc2cccc(S)c2[nH]1 + ClCl (chlorine) -> Sc1cccc2cc(CCl)[nH]c12 + Cl (hydrogen chloride)", "type": "chlorination of a saturated carbon", "heat_of_reaction_kcal_per_mol": -26.6, "gibbs_energy_of_reaction_kcal_per_mol": -26.0}
{"reaction": "C#CCC(O)CCN + C (methane) -> C#CCC (ethylacetylene) + NCCCO", "type": "exchange of groups with methane", "heat_of_reaction_kcal_per_mol": 6.9, "gibbs_energy_of_reaction_kcal_per_mol": 4.4}
{"reaction": "C#CCC(O)CCN -> C#CCC=CCN + O (water)", "type": "loss of water", "heat_of_reaction_kcal_per_mol": 13.9, "gibbs_energy_of_reaction_kcal_per_mol": 1.5}
{"reaction": "CC(C)c1c[nH]c2cc(C=O)ccc12 + ClCl (chlorine) -> CC(C)c1c(Cl)[nH]c2cc(C=O)ccc12 + Cl (hydrogen chloride)", "type": "chlorination of the aromatic ring", "heat_of_reaction_kcal_per_mol": -27.7, "gibbs_energy_of_reaction_kcal_per_mol": -27.4}
{"reaction": "CC(C)c1c[nH]c2cc(C=O)ccc12 + C (methane) -> CCC (propane) + Cc1c[nH]c2cc(C=O)ccc12", "type": "exchange of groups with methane", "heat_of_reaction_kcal_per_mol": 4.0, "gibbs_energy_of_reaction_kcal_per_mol": 1.8}
{"reaction": "C#CCC=CCC#N + ClCl (chlorine) -> C#CC(Cl)C=CCC#N + Cl (hydrogen chloride)", "type": "chlorination of a saturated carbon", "heat_of_reaction_kcal_per_mol": -25.0, "gibbs_energy_of_reaction_kcal_per_mol": -24.6}
{"reaction": "C#CCC=CCC#N + ClCl (chlorine) -> C#CCC=CC(Cl)C#N + Cl (hydrogen chloride)", "type": "chlorination of a saturated carbon", "heat_of_reaction_kcal_per_mol": -23.1, "gibbs_energy_of_reaction_kcal_per_mol": -22.7}
{"reaction": "C#Cc1ccc2ccc(F)nc2c1 + [H][H] (hydrogen) -> C=Cc1ccc2ccc(F)nc2c1", "type": "hydrogenation of the C#C bond to C=C", "heat_of_reaction_kcal_per_mol": -41.7, "gibbs_energy_of_reaction_kcal_per_mol": -32.9}
{"reaction": "C#Cc1ccc2ccc(F)nc2c1 + C (methane) -> C#C (acetylene) + Cc1ccc2ccc(F)nc2c1", "type": "exchange of groups with methane", "heat_of_reaction_kcal_per_mol": 7.1, "gibbs_energy_of_reaction_kcal_per_mol": 6.6}
{"reaction": "COC(=O)c1ccnc(C(=O)NC2CCCC(NN)N2C(N)=O)c1 + O (water) -> CO (methanol) + NNC1CCCC(NC(=O)c2cc(C(=O)O)ccn2)N1C(N)=O", "type": "hydrolysis of the C(=O)-O bond", "heat_of_reaction_kcal_per_mol": -1.2, "gibbs_energy_of_reaction_kcal_per_mol": -2.5}
{"reaction": "COC(=O)c1ccnc(C(=O)NC2CCCC(NN)N2C(N)=O)c1 + O (water) -> COC(=O)c1ccnc(C(=O)O)c1 + NNC1CCCC(N)N1C(N)=O", "type": "hydrolysis of the C(=O)-N bond", "heat_of_reaction_kcal_per_mol": 7.2, "gibbs_energy_of_reaction_kcal_per_mol": 3.9}
{"reaction": "O=C(NS(=O)(=O)c1ccnnc1)c1ccccc1C(F)(F)F + ClCl (chlorine) -> O=C(NS(=O)(=O)c1ccnnc1Cl)c1ccccc1C(F)(F)F + Cl (hydrogen chloride)", "type": "chlorination of the aromatic ring", "heat_of_reaction_kcal_per_mol": -26.5, "gibbs_energy_of_reaction_kcal_per_mol": -25.6}
{"reaction": "O=C(NS(=O)(=O)c1ccnnc1)c1ccccc1C(F)(F)F + C (methane) -> Cc1ccccc1C(F)(F)F + O=CNS(=O)(=O)c1ccnnc1", "type": "exchange of groups with methane", "heat_of_reaction_kcal_per_mol": 5.3, "gibbs_energy_of_reaction_kcal_per_mol": 1.2}
{"reaction": "Sc1ccc2nc(C3CC3)[nH]c2c1 + O[N+](=O)[O-] (nitric acid) -> O=[N+]([O-])c1cc2nc(C3CC3)[nH]c2cc1S + O (water)", "type": "nitration of the aromatic ring with nitric acid", "heat_of_reaction_kcal_per_mol": -27.9, "gibbs_energy_of_reaction_kcal_per_mol": -25.6}
{"reaction": "Sc1ccc2nc(C3CC3)[nH]c2c1 + [H][H] (hydrogen) -> CCCc1nc2ccc(S)cc2[nH]1", "type": "opening of the three-membered ring with hydrogen", "heat_of_reaction_kcal_per_mol": -35.0, "gibbs_energy_of_reaction_kcal_per_mol": -27.1}